Proton affinities, computed (isolated molecules, 298.15 K, machine-learned potential, ±0.6 kcal/mol)

C(CCc1ccccc1)=NCC1CC1:

{"ion_formed": "C(CCc1ccccc1)=[NH+]CC1CC1", "atom": "N", "proton_affinity_kcal_per_mol": 233.7}

C(CCc1ccccc1)=NCCc1ccccc1:

{"ion_formed": "C(CCc1ccccc1)=[NH+]CCc1ccccc1", "atom": "N", "proton_affinity_kcal_per_mol": 234.2}

C(Cc1ccccc1)=NCc1ccccc1:

{"ion_formed": "C(Cc1ccccc1)=[NH+]Cc1ccccc1", "atom": "N", "proton_affinity_kcal_per_mol": 232.5}